Calculated effects of one substituent (isolated molecules, 298.15 K, ±0.5 kcal/mol):

Bond dissociation enthalpy

substituent,molecule,product,bond dissociation enthalpy (kcal/mol)
vinyl,C=CCN(C=O)CCO,[CH2]C=C + O=C[N]CCO,78.8
2-thienyl,O=CN(CCO)Cc1cccs1,O=C[N]CCO + [CH2]c1cccs1,78.9
oxiranyl,O=CN(CCO)CC1CO1,O=C[N]CCO + [CH2]C1CO1,90.8
H,CN(C=O)CCO,[CH3] + O=C[N]CCO,92.4
2-oxopropyl,CC(=O)CCN(C=O)CCO,[CH2]CC(C)=O + O=C[N]CCO,94.8
acetoxy,CC(=O)OCN(C=O)CCO,[CH2]OC(C)=O + O=C[N]CCO,95.1

Hydration of the carbonyl group with O

substituent,molecule,product,reaction enthalpy (kcal/mol)
amino,C=C(C)C(C=O)CN,C=C(C)C(CN)C(O)O,-9.7
chloro,C=C(C)C(C=O)CCl,C=C(C)C(CCl)C(O)O,-8.4
vinyl,C=CCC(C=O)C(=C)C,C=CCC(C(=C)C)C(O)O,-8.0
H,C=C(C)C(C)C=O,C=C(C)C(C)C(O)O,-7.7
4-cyanophenyl,C=C(C)C(C=O)Cc1ccc(C#N)cc1,C=C(C)C(Cc1ccc(C#N)cc1)C(O)O,-7.7
difluoromethyl,C=C(C)C(C=O)CC(F)F,C=C(C)C(CC(F)F)C(O)O,-6.8

Proton affinity

substituent,molecule,product,proton affinity (kcal/mol)
fluoro,O=C=C(O)CF,OC(=C=[OH+])CF,158.5
trifluoromethoxy,O=C=C(O)COC(F)(F)F,OC(=C=[OH+])COC(F)(F)F,158.5
trifluoromethyl,O=C=C(O)CC(F)(F)F,OC(=C=[OH+])CC(F)(F)F,160.6
H,CC(O)=C=O,CC(O)=C=[OH+],169.7
methyl,CCC(O)=C=O,CCC(O)=C=[OH+],171.3
isopropyl,CC(C)CC(O)=C=O,CC(C)CC(O)=C=[OH+],173.6
cyclobutyl,O=C=C(O)CC1CCC1,OC(=C=[OH+])CC1CCC1,174.1